# Conformers, calculated (gas phase, atoms numbered as in the SMILES, hydrogens last, machine-learned potential, ±0.4 kJ/mol)

## CS/C=C/C=C\C=C\C(=O)O

{"conformer": "1", "shape": "C1-S2-C3-C4 160°; C3-C4-C5-C6 -179°; C5-C6-C7-C8 -180°; C7-C8-C9-O10 1°; C8-C9-O11-H21 180°", "relative_energy_kj_per_mol": 0.00}
{"conformer": "2", "shape": "C1-S2-C3-C4 180°; C3-C4-C5-C6 -180°; C5-C6-C7-C8 180°; C7-C8-C9-O10 0°; C8-C9-O11-H21 -180°", "relative_energy_kj_per_mol": 0.09}
{"conformer": "3", "shape": "C1-S2-C3-C4 -180°; C3-C4-C5-C6 180°; C5-C6-C7-C8 180°; C7-C8-C9-O10 -180°; C8-C9-O11-H21 -180°", "relative_energy_kj_per_mol": 1.60}
{"conformer": "4", "shape": "C1-S2-C3-C4 -170°; C3-C4-C5-C6 34°; C5-C6-C7-C8 -170°; C7-C8-C9-O10 -2°; C8-C9-O11-H21 180°", "relative_energy_kj_per_mol": 12.06}
{"conformer": "5", "shape": "C1-S2-C3-C4 169°; C3-C4-C5-C6 36°; C5-C6-C7-C8 -170°; C7-C8-C9-O10 -2°; C8-C9-O11-H21 180°", "relative_energy_kj_per_mol": 12.46}

## CS/C=C/C=C/C=C/C(N)=O

{"conformer": "1", "shape": "C1-S2-C3-C4 157°; C3-C4-C5-C6 180°; C5-C6-C7-C8 180°; C7-C8-C9-N10 -180°; C8-C9-N10-H21 6°", "relative_energy_kj_per_mol": 0.00}
{"conformer": "2", "shape": "C1-S2-C3-C4 179°; C3-C4-C5-C6 -180°; C5-C6-C7-C8 -180°; C7-C8-C9-N10 180°; C8-C9-N10-H21 2°", "relative_energy_kj_per_mol": 0.28}
{"conformer": "3", "shape": "C1-S2-C3-C4 -177°; C3-C4-C5-C6 180°; C5-C6-C7-C8 179°; C7-C8-C9-N10 -18°; C8-C9-N10-H21 -172°", "relative_energy_kj_per_mol": 6.75}
{"conformer": "4", "shape": "C1-S2-C3-C4 -151°; C3-C4-C5-C6 25°; C5-C6-C7-C8 180°; C7-C8-C9-N10 180°; C8-C9-N10-H21 10°", "relative_energy_kj_per_mol": 12.37}
{"conformer": "5", "shape": "C1-S2-C3-C4 -162°; C3-C4-C5-C6 180°; C5-C6-C7-C8 21°; C7-C8-C9-N10 -179°; C8-C9-N10-H21 11°", "relative_energy_kj_per_mol": 14.10}

## CS/C=C/C=C\C=C/C(N)=O

{"conformer": "1", "shape": "C1-S2-C3-C4 160°; C3-C4-C5-C6 -179°; C5-C6-C7-C8 -179°; C7-C8-C9-N10 -179°; C8-C9-N10-H21 177°", "relative_energy_kj_per_mol": 0.00}
{"conformer": "2", "shape": "C1-S2-C3-C4 155°; C3-C4-C5-C6 -180°; C5-C6-C7-C8 -179°; C7-C8-C9-N10 179°; C8-C9-N10-H21 -10°", "relative_energy_kj_per_mol": 0.02}
{"conformer": "3", "shape": "C1-S2-C3-C4 -180°; C3-C4-C5-C6 180°; C5-C6-C7-C8 -180°; C7-C8-C9-N10 179°; C8-C9-N10-H21 177°", "relative_energy_kj_per_mol": 0.32}
{"conformer": "4", "shape": "C1-S2-C3-C4 160°; C3-C4-C5-C6 -180°; C5-C6-C7-C8 174°; C7-C8-C9-N10 -37°; C8-C9-N10-H21 -20°", "relative_energy_kj_per_mol": 7.30}
{"conformer": "5", "shape": "C1-S2-C3-C4 175°; C3-C4-C5-C6 179°; C5-C6-C7-C8 173°; C7-C8-C9-N10 -36°; C8-C9-N10-H21 -169°", "relative_energy_kj_per_mol": 7.48}

## CS/C=C/C=C/C=C\CC(=O)O

{"conformer": "1", "shape": "C1-S2-C3-C4 -157°; C3-C4-C5-C6 179°; C5-C6-C7-C8 179°; C7-C8-C9-C10 149°; C8-C9-C10-O11 10°", "relative_energy_kj_per_mol": 0.00}
{"conformer": "2", "shape": "C1-S2-C3-C4 -154°; C3-C4-C5-C6 179°; C5-C6-C7-C8 179°; C7-C8-C9-C10 141°; C8-C9-C10-O11 13°", "relative_energy_kj_per_mol": 0.11}
{"conformer": "3", "shape": "C1-S2-C3-C4 177°; C3-C4-C5-C6 -179°; C5-C6-C7-C8 180°; C7-C8-C9-C10 -157°; C8-C9-C10-O11 -8°", "relative_energy_kj_per_mol": 0.49}
{"conformer": "4", "shape": "C1-S2-C3-C4 -179°; C3-C4-C5-C6 180°; C5-C6-C7-C8 37°; C7-C8-C9-C10 -102°; C8-C9-C10-O11 106°", "relative_energy_kj_per_mol": 7.47}
{"conformer": "5", "shape": "C1-S2-C3-C4 158°; C3-C4-C5-C6 -178°; C5-C6-C7-C8 44°; C7-C8-C9-C10 -103°; C8-C9-C10-O11 39°", "relative_energy_kj_per_mol": 11.23}

## CS/C=C/C=C\C=C/CC(=O)O

{"conformer": "1", "shape": "C1-S2-C3-C4 -157°; C3-C4-C5-C6 179°; C5-C6-C7-C8 179°; C7-C8-C9-C10 -174°; C8-C9-C10-O11 -7°", "relative_energy_kj_per_mol": 0.00}
{"conformer": "2", "shape": "C1-S2-C3-C4 178°; C3-C4-C5-C6 -180°; C5-C6-C7-C8 176°; C7-C8-C9-C10 94°; C8-C9-C10-O11 -107°", "relative_energy_kj_per_mol": 1.82}
{"conformer": "3", "shape": "C1-S2-C3-C4 -177°; C3-C4-C5-C6 180°; C5-C6-C7-C8 178°; C7-C8-C9-C10 104°; C8-C9-C10-O11 -116°", "relative_energy_kj_per_mol": 2.01}
{"conformer": "4", "shape": "C1-S2-C3-C4 -140°; C3-C4-C5-C6 -161°; C5-C6-C7-C8 54°; C7-C8-C9-C10 -110°; C8-C9-C10-O11 169°", "relative_energy_kj_per_mol": 2.83}
{"conformer": "5", "shape": "C1-S2-C3-C4 174°; C3-C4-C5-C6 -174°; C5-C6-C7-C8 53°; C7-C8-C9-C10 138°; C8-C9-C10-O11 8°", "relative_energy_kj_per_mol": 7.72}

## CS/C=C/C=C\C=C\CC(=O)O

{"conformer": "1", "shape": "C1-S2-C3-C4 -153°; C3-C4-C5-C6 179°; C5-C6-C7-C8 -180°; C7-C8-C9-C10 130°; C8-C9-C10-O11 13°", "relative_energy_kj_per_mol": 0.00}
{"conformer": "2", "shape": "C1-S2-C3-C4 -179°; C3-C4-C5-C6 -180°; C5-C6-C7-C8 179°; C7-C8-C9-C10 126°; C8-C9-C10-O11 12°", "relative_energy_kj_per_mol": 0.74}
{"conformer": "3", "shape": "C1-S2-C3-C4 -178°; C3-C4-C5-C6 179°; C5-C6-C7-C8 -179°; C7-C8-C9-C10 -114°; C8-C9-C10-O11 118°", "relative_energy_kj_per_mol": 1.85}
{"conformer": "4", "shape": "C1-S2-C3-C4 -176°; C3-C4-C5-C6 178°; C5-C6-C7-C8 179°; C7-C8-C9-C10 0°; C8-C9-C10-O11 30°", "relative_energy_kj_per_mol": 7.25}
{"conformer": "5", "shape": "C1-S2-C3-C4 177°; C3-C4-C5-C6 -180°; C5-C6-C7-C8 -179°; C7-C8-C9-C10 108°; C8-C9-C10-O11 150°", "relative_energy_kj_per_mol": 13.59}